Isomers of C12H11F, computed (gas phase, 298.15 K, ±0.2 kcal/mol)

isomer: ΔH relative to the lowest isomer listed (kcal/mol)
C=C/C=C/C(=C)c1ccc(F)cc1: 0.0
C=C/C=C\C(=C)c1ccc(F)cc1: 2.3